**Proton affinities (computed, isolated molecules, 298.15 K, ±0.5 kcal/mol)**

Nc1cnc(F)cn1:

ion formed: atom; proton affinity (kcal/mol)
Nc1cnc(F)c[nH+]1: N; 209.2
Nc1c[nH+]c(F)cn1: N; 206.6
[NH3+]c1cnc(F)cn1: N; 197.7

Nc1cnc(S)cn1:

Nc1cnc(S)c[nH+]1: N; 214.9
[NH3+]c1cnc(S)cn1: N; 202.5
Nc1cnc([SH2+])cn1: S; 191.3

Nc1cnc([N+](=O)[O-])cn1:

Nc1c[nH+]c([N+](=O)[O-])cn1: N; 205.1
Nc1cnc([N+](=O)[O-])c[nH+]1: N; 202.6
[NH3+]c1cnc([N+](=O)[O-])cn1: N; 187.6